Calculated geometry (isolated molecules, Å, at the energy minimum)

**C[C@H](COB(O)[C@@]1(C)CCCS[C@@H]1P(C)C)OC(F)(F)F, C12H23BF3O3PS**

Rotational constants (GHz): 0.524, 0.142, 0.131

44
C[C@H](COB(O)[C@@]1(C)CCCS[C@@H]1P(C)C)OC(F)(F)F C12H23BF3O3PS
P -0.112 -3.608 0.869
H 1.579 -4.175 2.545
H 2.724 -2.339 0.416
C -0.110 -1.766 1.268
B -0.619 0.686 0.469
H -1.920 5.315 -1.384
H 0.891 -1.921 -1.316
H 2.879 -0.459 -1.187
H -1.095 3.146 0.744
O -1.307 1.452 -0.432
C 1.503 3.083 -2.123
H -1.852 -0.653 -1.524
C -0.870 5.084 -1.209
H 0.520 -0.276 -1.814
H 0.024 -3.837 3.321
C -1.438 2.846 -0.246
C 2.127 -0.427 -0.395
H -0.915 3.202 -2.283
H -0.273 5.608 -1.949
C 0.788 -0.892 -0.954
H 3.532 -0.964 1.175
H 0.276 -5.365 2.452
H -2.261 -3.549 2.072
C -0.651 3.590 -1.299
H -1.467 -2.325 -1.122
H -2.491 3.108 -0.353
O 0.746 3.286 -1.047
F 2.750 2.881 -1.728
H 2.065 0.609 -0.056
C -1.888 -4.010 1.154
H -2.509 -1.368 -0.054
H -2.511 -3.700 0.320
C 0.504 -4.299 2.456
H 0.403 0.672 2.104
C -0.385 -0.843 0.050
H -0.882 -1.604 2.030
H -1.970 -5.093 1.254
F 1.498 4.122 -2.973
F 1.120 2.017 -2.840
C -1.632 -1.331 -0.702
O -0.189 1.267 1.619
S 1.426 -1.305 2.139
H -0.594 5.442 -0.219
C 2.589 -1.309 0.752

**OCC[C@H](F)C(F)F, C4H7F3O**

Rotational constants (GHz): 3.265, 1.196, 1.066

15
OCC[C@H](F)C(F)F C4H7F3O
H -1.408 -0.221 0.766
F -0.696 0.128 -1.712
F -1.183 -2.394 -0.531
H 0.224 -0.461 1.400
H -0.763 2.064 0.013
C -0.195 1.546 0.789
H 0.228 -2.233 -1.918
C 0.107 -0.422 -0.719
O 1.192 1.835 0.675
H 1.313 2.784 0.717
C -0.361 0.050 0.635
C 0.035 -1.924 -0.892
F 0.953 -2.502 -0.077
H -0.577 1.856 1.764
H 1.132 -0.105 -0.909